**Torsional profiles of C#C/N=C/C=C/N, computed (gas phase, the rest relaxed at each angle, atoms numbered as in the SMILES, hydrogens last, from a machine-learned potential, ±0.1 kcal/mol)**

{"n3_c4_c5_c6_angle_degrees": -165, "relative_energy_kcal_per_mol": 0.5}
{"n3_c4_c5_c6_angle_degrees": -150, "relative_energy_kcal_per_mol": 2.2}
{"n3_c4_c5_c6_angle_degrees": -135, "relative_energy_kcal_per_mol": 4.7}
{"n3_c4_c5_c6_angle_degrees": -120, "relative_energy_kcal_per_mol": 7.9}
{"n3_c4_c5_c6_angle_degrees": -105, "relative_energy_kcal_per_mol": 10.7}
{"n3_c4_c5_c6_angle_degrees": -90, "relative_energy_kcal_per_mol": 11.2}
{"n3_c4_c5_c6_angle_degrees": -75, "relative_energy_kcal_per_mol": 9.6}
{"n3_c4_c5_c6_angle_degrees": -60, "relative_energy_kcal_per_mol": 7.1}
{"n3_c4_c5_c6_angle_degrees": -45, "relative_energy_kcal_per_mol": 4.8}
{"n3_c4_c5_c6_angle_degrees": -30, "relative_energy_kcal_per_mol": 3.0}
{"n3_c4_c5_c6_angle_degrees": -15, "relative_energy_kcal_per_mol": 2.1}
{"n3_c4_c5_c6_angle_degrees": 0, "relative_energy_kcal_per_mol": 1.8}
{"n3_c4_c5_c6_angle_degrees": 15, "relative_energy_kcal_per_mol": 2.1}
{"n3_c4_c5_c6_angle_degrees": 30, "relative_energy_kcal_per_mol": 3.0}
{"n3_c4_c5_c6_angle_degrees": 45, "relative_energy_kcal_per_mol": 4.8}
{"n3_c4_c5_c6_angle_degrees": 60, "relative_energy_kcal_per_mol": 7.1}
{"n3_c4_c5_c6_angle_degrees": 75, "relative_energy_kcal_per_mol": 9.6}
{"n3_c4_c5_c6_angle_degrees": 90, "relative_energy_kcal_per_mol": 11.2}
{"n3_c4_c5_c6_angle_degrees": 105, "relative_energy_kcal_per_mol": 10.7}
{"n3_c4_c5_c6_angle_degrees": 120, "relative_energy_kcal_per_mol": 7.9}
{"n3_c4_c5_c6_angle_degrees": 135, "relative_energy_kcal_per_mol": 4.7}
{"n3_c4_c5_c6_angle_degrees": 150, "relative_energy_kcal_per_mol": 2.2}
{"n3_c4_c5_c6_angle_degrees": 165, "relative_energy_kcal_per_mol": 0.5}
{"n3_c4_c5_c6_angle_degrees": 180, "relative_energy_kcal_per_mol": 0.0}